# Bond strengths (computed, isolated molecules, 298.15 K, ±0.6 kcal/mol)

## FC=CCS

bond: radicals formed | bond dissociation enthalpy (kcal/mol)
C-S: [CH2]C=CF + sulfanyl radical, [SH] | 59.9
C-H: FC=C[CH]S + hydrogen atom, [H] | 82.7
S-H: FC=CC[S] + hydrogen atom, [H] | 87.7
C-C: [CH]=CF + [CH2]S | 98.1
C-H: FC=[C]CS + hydrogen atom, [H] | 111.6
C-H: F[C]=CCS + hydrogen atom, [H] | 113.3
C-F: fluorine atom, [F] + [CH]=CCS | 123.9

## C=CCC1C(=O)NC(=O)C1[Si](C)(C)C

C-C: allyl radical, [CH2]C=C + C[Si](C)(C)C1[CH]C(=O)NC1=O | 67.8
C-H: C=C[CH]C1C(=O)NC(=O)C1[Si](C)(C)C + hydrogen atom, [H] | 87.2
C-Si: C=CCC1[CH]C(=O)NC1=O + C[Si](C)C | 89.0
C-H: C=CC[C]1C(=O)NC(=O)C1[Si](C)(C)C + hydrogen atom, [H] | 89.8
C-H: C=CCC1[C]([Si](C)(C)C)C(=O)NC1=O + hydrogen atom, [H] | 93.0
C-Si: C=CCC1C(=O)NC(=O)C1[Si](C)C + methyl radical, [CH3] | 93.3
C-H: [CH2][Si](C)(C)C1C(=O)NC(=O)C1CC=C + hydrogen atom, [H] | 101.3
C-C: vinyl radical, [CH]=C + [CH2]C1C(=O)NC(=O)C1[Si](C)(C)C | 102.2
C-H: C=[C]CC1C(=O)NC(=O)C1[Si](C)(C)C + hydrogen atom, [H] | 108.3
C-H: [CH]=CCC1C(=O)NC(=O)C1[Si](C)(C)C + hydrogen atom, [H] | 111.3
N-H: C=CCC1C(=O)[N]C(=O)C1[Si](C)(C)C + hydrogen atom, [H] | 121.9

## COC(=O)c1nc(NC(C)=O)co1

C-N: COC(=O)c1nc([NH])co1 + acetyl radical, C[C]=O | 84.4
C-O: methyl radical, [CH3] + CC(=O)Nc1coc(C([O])=O)n1 | 89.3
C-C: COC(=O)c1nc(N[C]=O)co1 + methyl radical, [CH3] | 90.6
C-H: [CH2]C(=O)Nc1coc(C(=O)OC)n1 + hydrogen atom, [H] | 97.9
N-H: COC(=O)c1nc([N]C(C)=O)co1 + hydrogen atom, [H] | 99.2
C-H: [CH2]OC(=O)c1nc(NC(C)=O)co1 + hydrogen atom, [H] | 99.4
C-O: methoxy radical, C[O] + CC(=O)Nc1coc([C]=O)n1 | 100.4
C-C: CO[C]=O + CC(=O)Nc1co[c]n1 | 109.3
C-N: COC(=O)c1n[c]co1 + CC([NH])=O | 119.3
C-H: COC(=O)c1nc(NC(C)=O)[c]o1 + hydrogen atom, [H] | 123.5

## CC(=O)NC(=S)C[SiH3]

C-Si: [CH2]C(=S)NC(C)=O + [SiH3] | 75.1
C-C: CC(=O)N[C]=S + [CH2][SiH3] | 82.9
C-N: acetyl radical, C[C]=O + [NH]C(=S)C[SiH3] | 83.3
C-H: CC(=O)NC(=S)[CH][SiH3] + hydrogen atom, [H] | 88.3
N-H: CC(=O)[N]C(=S)C[SiH3] + hydrogen atom, [H] | 88.6
C-C: methyl radical, [CH3] + O=[C]NC(=S)C[SiH3] | 88.9
Si-H: CC(=O)NC(=S)C[SiH2] + hydrogen atom, [H] | 92.6
C-H: [CH2]C(=O)NC(=S)C[SiH3] + hydrogen atom, [H] | 98.0
C-N: CC([NH])=O + [SiH3]C[C]=S | 98.1

## CCC1CCCO1

C-C: ethyl radical, [CH2]C + [CH]1CCCO1 | 85.1
C-C: methyl radical, [CH3] + [CH2]C1CCCO1 | 91.1
C-H: CC[C]1CCCO1 + hydrogen atom, [H] | 93.1
C-H: CCC1CC[CH]O1 + hydrogen atom, [H] | 93.3
C-H: CCC1C[CH]CO1 + hydrogen atom, [H] | 97.8
C-H: CCC1[CH]CCO1 + hydrogen atom, [H] | 98.2
C-H: C[CH]C1CCCO1 + hydrogen atom, [H] | 99.8
C-H: [CH2]CC1CCCO1 + hydrogen atom, [H] | 101.6

## CC(C)(C)c1cc2cccc(F)c2[nH]1

C-C: methyl radical, [CH3] + C[C](C)c1cc2cccc(F)c2[nH]1 | 74.0
N-H: CC(C)(C)C1=Cc2cccc(F)c2[N]1 + hydrogen atom, [H] | 92.2
C-H: [CH2]C(C)(C)c1cc2cccc(F)c2[nH]1 + hydrogen atom, [H] | 102.0
C-C: tert-butyl radical, C[C](C)C + Fc1cccc2c[c][nH]c12 | 108.2
C-H: CC(C)(C)c1cc2c[c]cc(F)c2[nH]1 + hydrogen atom, [H] | 113.2
C-H: CC(C)(C)c1cc2[c]ccc(F)c2[nH]1 + hydrogen atom, [H] | 113.9
C-H: CC(C)(C)c1cc2cc[c]c(F)c2[nH]1 + hydrogen atom, [H] | 115.3
C-H: CC(C)(C)c1[c]c2cccc(F)c2[nH]1 + hydrogen atom, [H] | 119.6
C-F: CC(C)(C)c1cc2ccc[c]c2[nH]1 + fluorine atom, [F] | 126.2

## NC(NC(=O)c1ccccc1)[N+](=O)[O-]

C-N: N[CH]NC(=O)c1ccccc1 + O=[N+][O-] | 56.3
C-H: N[C](NC(=O)c1ccccc1)[N+](=O)[O-] + hydrogen atom, [H] | 74.0
C-N: amino radical, [NH2] + O=C(N[CH][N+](=O)[O-])c1ccccc1 | 78.2
C-N: N[CH][N+](=O)[O-] + [NH]C(=O)c1ccccc1 | 80.6
C-N: [NH]C(N)[N+](=O)[O-] + O=[C]c1ccccc1 | 95.9
N-H: [NH]C(NC(=O)c1ccccc1)[N+](=O)[O-] + hydrogen atom, [H] | 103.4
C-C: NC(N[C]=O)[N+](=O)[O-] + phenyl radical, [c]1ccccc1 | 104.0
N-H: NC([N]C(=O)c1ccccc1)[N+](=O)[O-] + hydrogen atom, [H] | 109.0
C-H: NC(NC(=O)c1[c]cccc1)[N+](=O)[O-] + hydrogen atom, [H] | 111.2
C-H: NC(NC(=O)c1cc[c]cc1)[N+](=O)[O-] + hydrogen atom, [H] | 113.0
C-H: NC(NC(=O)c1c[c]ccc1)[N+](=O)[O-] + hydrogen atom, [H] | 113.1